Proton affinities of OCCc1c[nH]c2ccccc12, calculated (gas phase, 298.15 K, ±0.5 kcal/mol):

{"ion_formed": "[OH2+]CCc1c[nH]c2ccccc12", "atom": "O", "proton_affinity_kcal_per_mol": 199.4}